Enthalpies of isomers, computed (gas phase, 298.15 K)

C3H7NO2S (±0.007 eV)

| isomer | relative enthalpy (eV) |
| --- | --- |
| C[S@](=O)[N@]1C[C@H]1O | 0.036 |
| C[S@](=O)[N@@]1C[C@H]1O | 0.022 |
| C[S@](=O)[N@@]1C[C@@H]1O | 0.021 |
| C[S@](=O)[N@]1C[C@@H]1O | 0.000 |

C3H8BNO2 (±0.007 eV)

| isomer | relative enthalpy (eV) |
| --- | --- |
| NC/C=C/B(O)O | 0.121 |
| NC/C=C\B(O)O | 0.000 |

C14H15FO (±0.03 eV)

| isomer | relative enthalpy (eV) |
| --- | --- |
| C=CC/C=C/O[C@H](C=C)c1ccc(F)cc1 | 1.677 |
| C=CO[C@H](/C=C/c1ccc(F)cc1)C(=C)C | 1.390 |
| C=C(C)C(=C)CO/C=C\c1ccc(F)cc1 | 1.335 |
| C=CC[C@H]1CC[C@H](c2ccc(F)cc2)C1=O | 0.000 |

C9H9BO2 (±0.02 eV)

| isomer | relative enthalpy (eV) |
| --- | --- |
| B(Cc1ccco1)c1ccco1 | 3.250 |
| C#CCc1ccc(B(O)O)cc1 | 0.310 |
| OB(O)C#CCc1ccccc1 | 0.018 |
| OB(O)CC#Cc1ccccc1 | 0.014 |
| CC#Cc1cccc(B(O)O)c1 | 0.001 |
| CC#Cc1ccc(B(O)O)cc1 | 0.000 |